## Conformers, computed (isolated molecules, atoms numbered as in the SMILES, hydrogens last, ±0.004 eV)

### CN(C)N1CCCC1

{"conformer": "1", "shape": "C1-N2-N4-C5 83°", "energy_above_the_lowest_ev": 0.000}
{"conformer": "2", "shape": "C1-N2-N4-C5 168°", "energy_above_the_lowest_ev": 0.141}

### C#Cc1cccc(P(C)C)c1C(=O)N[C@H]1CCCC[C@H]1CN

{"conformer": "1", "shape": "C6-C7-P8-C9 91°; C7-C11-C12-O13 57°; C11-C12-N14-C15 -175°; C12-N14-C15-C16 131°; C19-C20-C21-N22 -175°; N14 on C15 axial; C21 on C20 equatorial; hydrogen bond N22-H···O13 2.16 Å", "energy_above_the_lowest_ev": 0.000}
{"conformer": "2", "shape": "C6-C7-P8-C9 -17°; C7-C11-C12-O13 -111°; C11-C12-N14-C15 175°; C12-N14-C15-C16 82°; C19-C20-C21-N22 -66°; N14 on C15 axial; C21 on C20 equatorial", "energy_above_the_lowest_ev": 0.213}
{"conformer": "3", "shape": "C6-C7-P8-C9 91°; C7-C11-C12-O13 57°; C11-C12-N14-C15 -175°; C12-N14-C15-C16 134°; C19-C20-C21-N22 -176°; hydrogen bond N22-H···O13 2.20 Å", "energy_above_the_lowest_ev": 0.253}
{"conformer": "4", "shape": "C6-C7-P8-C9 -93°; C7-C11-C12-O13 -66°; C11-C12-N14-C15 176°; C12-N14-C15-C16 110°; C19-C20-C21-N22 -177°; hydrogen bond N14-H···N22 2.08 Å", "energy_above_the_lowest_ev": 0.292}
{"conformer": "5", "shape": "C6-C7-P8-C9 -92°; C7-C11-C12-O13 -69°; C11-C12-N14-C15 -176°; C12-N14-C15-C16 135°; C19-C20-C21-N22 -53°", "energy_above_the_lowest_ev": 0.371}

### C#CCNC(=O)CC(=O)OO

{"conformer": "1", "shape": "C2-C3-N4-C5 -168°; C3-N4-C5-O6 2°; N4-C5-C7-C8 35°; C5-C7-C8-O9 -46°; C7-C8-O10-O11 178°; hydrogen bond N4-H···O9 2.07 Å; hydrogen bond O11-H···O9 1.85 Å", "energy_above_the_lowest_ev": 0.000}
{"conformer": "2", "shape": "C2-C3-N4-C5 133°; C3-N4-C5-O6 1°; N4-C5-C7-C8 -32°; C5-C7-C8-O9 47°; C7-C8-O10-O11 -178°; hydrogen bond N4-H···O9 2.06 Å; hydrogen bond O11-H···O9 1.85 Å", "energy_above_the_lowest_ev": 0.006}
{"conformer": "3", "shape": "C2-C3-N4-C5 142°; C3-N4-C5-O6 3°; N4-C5-C7-C8 120°; C5-C7-C8-O9 -104°; C7-C8-O10-O11 7°; hydrogen bond O11-H···O6 1.77 Å", "energy_above_the_lowest_ev": 0.116}
{"conformer": "4", "shape": "C2-C3-N4-C5 -146°; C3-N4-C5-O6 -2°; N4-C5-C7-C8 147°; C5-C7-C8-O9 -73°; C7-C8-O10-O11 -180°; hydrogen bond O11-H···O9 1.86 Å", "energy_above_the_lowest_ev": 0.120}
{"conformer": "5", "shape": "C2-C3-N4-C5 175°; C3-N4-C5-O6 -4°; N4-C5-C7-C8 -117°; C5-C7-C8-O9 -120°; C7-C8-O10-O11 180°; hydrogen bond O11-H···O9 1.86 Å", "energy_above_the_lowest_ev": 0.129}

18
C#CCNC(=O)CC(=O)OO conformer 1, 0.000 eV
C 2.5183 0.9961 2.9063
C 2.3045 0.9490 1.7224
C 2.0308 0.8965 0.2899
N 0.8106 0.1512 0.0363
C 0.5139 -0.2299 -1.2206
O 1.2397 -0.0176 -2.1742
C -0.7755 -1.0265 -1.4094
C -1.9146 -0.6518 -0.5122
O -1.8737 -0.4672 0.6838
O -3.0533 -0.5541 -1.2091
O -4.1554 -0.2374 -0.3434
H 2.7172 1.0383 3.9482
H 2.8507 0.4118 -0.2382
H 1.9514 1.9087 -0.1103
H 0.1373 0.0162 0.7735
H -1.0665 -0.9393 -2.4511
H -0.5446 -2.0744 -1.2081
H -3.6908 -0.1697 0.5163

18
C#CCNC(=O)CC(=O)OO conformer 2, 0.006 eV
C -1.2753 3.6920 0.9174
C -0.3634 2.9069 0.8710
C 0.7322 1.9396 0.8278
N 0.3048 0.6829 0.2442
C 1.0419 0.0695 -0.7042
O 2.1014 0.4899 -1.1282
C 0.4498 -1.2057 -1.3031
C -0.3963 -2.0390 -0.3907
O -1.2825 -1.6561 0.3405
O -0.0648 -3.3321 -0.4906
O -0.9035 -4.1411 0.3495
H -2.0751 4.3890 0.9543
H 1.1189 1.7824 1.8356
H 1.5500 2.3121 0.2142
H -0.5574 0.2568 0.5447
H -0.1859 -0.9042 -2.1381
H 1.2709 -1.7929 -1.7008
H -1.4657 -3.4501 0.7565

18
C#CCNC(=O)CC(=O)OO conformer 3, 0.116 eV
C -2.9477 -1.8628 -2.1043
C -2.2009 -0.9351 -1.9296
C -1.3000 0.1871 -1.6858
N -0.9195 0.2393 -0.2824
C 0.3265 0.5702 0.0946
O 1.1928 0.8946 -0.7131
C 0.5998 0.5118 1.5866
C 1.7107 -0.4771 1.8702
O 1.5282 -1.5690 2.3256
O 2.9795 -0.1235 1.5462
O 3.0942 1.2504 1.1148
H -3.5951 -2.6873 -2.2728
H -0.3846 0.0823 -2.2648
H -1.7758 1.1206 -1.9871
H -1.5766 -0.0822 0.4051
H 0.8902 1.5073 1.9141
H -0.2678 0.1687 2.1413
H 2.6462 1.2046 0.2416

18
C#CCNC(=O)CC(=O)OO conformer 4, 0.120 eV
C 2.5336 2.7496 2.4621
C 1.9075 1.7427 2.2526
C 1.1685 0.5144 1.9727
N 0.8570 0.4164 0.5579
C -0.2928 -0.1596 0.1365
O -1.1060 -0.6592 0.8870
C -0.5266 -0.0907 -1.3663
C -1.2665 -1.3194 -1.8079
O -0.8112 -2.4310 -1.8947
O -2.5374 -1.0242 -2.1166
O -3.2400 -2.2051 -2.5316
H 3.0744 3.6420 2.6586
H 1.7492 -0.3483 2.3024
H 0.2251 0.4961 2.5155
H 1.5061 0.7972 -0.1054
H -1.1155 0.7997 -1.5794
H 0.4089 -0.0447 -1.9207
H -2.5341 -2.8758 -2.4229

### C=C(C)c1ccnc(C=O)n1

{"conformer": "1", "shape": "C1-C2-C4-C5 -20°; N7-C8-C9-O10 -180°", "energy_above_the_lowest_ev": 0.000}
{"conformer": "2", "shape": "C1-C2-C4-C5 179°; N7-C8-C9-O10 1°", "energy_above_the_lowest_ev": 0.005}

19
C=C(C)c1ccnc(C=O)n1 conformer 1, 0.000 eV
C -0.6787 -1.6391 2.0653
C -0.5879 -1.3043 0.7728
C -0.9464 -2.2537 -0.3298
C -0.0851 0.0263 0.3642
C -0.0610 1.1342 1.2212
C 0.4451 2.3185 0.7245
N 0.8990 2.4339 -0.5293
C 0.8162 1.3291 -1.2663
C 1.3197 1.4821 -2.6730
O 1.3189 0.5980 -3.4892
N 0.3455 0.1393 -0.8953
H -0.3822 -0.9689 2.8590
H -1.0380 -2.6156 2.3553
H -0.0876 -2.4326 -0.9734
H -1.7254 -1.8316 -0.9644
H -1.2948 -3.1972 0.0830
H -0.4412 1.0788 2.2293
H 0.4878 3.2091 1.3372
H 1.6961 2.4937 -2.8912

19
C=C(C)c1ccnc(C=O)n1 conformer 2, 0.005 eV
C -1.5628 0.9396 -1.6502
C -0.2883 0.5964 -1.4314
C 0.7751 0.7701 -2.4755
C 0.1109 0.0242 -0.1279
C 1.4222 -0.3604 0.1410
C 1.6975 -0.8923 1.3957
N 0.7688 -1.0416 2.3343
C -0.4551 -0.6416 1.9791
C -1.5639 -0.7743 2.9841
O -1.4182 -1.2052 4.0975
N -0.8338 -0.1252 0.8168
H -2.3101 0.8048 -0.8836
H -1.8632 1.3573 -2.6004
H 1.5683 1.4333 -2.1274
H 0.3482 1.1972 -3.3792
H 1.2367 -0.1835 -2.7349
H 2.2064 -0.2558 -0.5920
H 2.7000 -1.2093 1.6534
H -2.5388 -0.4335 2.6007

### N=C(CC1CC1)OCc1cccs1

{"conformer": "1", "shape": "N1-C2-C3-C4 -6°; C2-C3-C4-C5 81°; N1-C2-O7-C8 -2°; C2-O7-C8-C9 -178°; O7-C8-C9-C10 -112°", "energy_above_the_lowest_ev": 0.000}
{"conformer": "2", "shape": "N1-C2-C3-C4 -110°; C2-C3-C4-C5 152°; N1-C2-O7-C8 8°; C2-O7-C8-C9 82°; O7-C8-C9-C10 -100°", "energy_above_the_lowest_ev": 0.021}
{"conformer": "3", "shape": "N1-C2-C3-C4 8°; C2-C3-C4-C5 -151°; N1-C2-O7-C8 2°; C2-O7-C8-C9 179°; O7-C8-C9-C10 -9°", "energy_above_the_lowest_ev": 0.046}
{"conformer": "4", "shape": "N1-C2-C3-C4 97°; C2-C3-C4-C5 83°; N1-C2-O7-C8 -1°; C2-O7-C8-C9 178°; O7-C8-C9-C10 101°", "energy_above_the_lowest_ev": 0.052}
{"conformer": "5", "shape": "N1-C2-C3-C4 -93°; C2-C3-C4-C5 -36°; N1-C2-O7-C8 1°; C2-O7-C8-C9 172°; O7-C8-C9-C10 -102°", "energy_above_the_lowest_ev": 0.078}

### N#C[C@H](CO)Cc1ccccc1

{"conformer": "1", "shape": "C2-C3-C4-O5 -61°; C3-C4-O5-H16 70°; C2-C3-C6-C7 -63°; C3-C6-C7-C8 -88°", "energy_above_the_lowest_ev": 0.000}
{"conformer": "2", "shape": "C2-C3-C4-O5 176°; C3-C4-O5-H16 -179°; C2-C3-C6-C7 66°; C3-C6-C7-C8 -82°", "energy_above_the_lowest_ev": 0.002}
{"conformer": "3", "shape": "C2-C3-C4-O5 59°; C3-C4-O5-H16 -66°; C2-C3-C6-C7 -175°; C3-C6-C7-C8 -106°", "energy_above_the_lowest_ev": 0.004}
{"conformer": "4", "shape": "C2-C3-C4-O5 179°; C3-C4-O5-H16 -80°; C2-C3-C6-C7 64°; C3-C6-C7-C8 -85°", "energy_above_the_lowest_ev": 0.022}
{"conformer": "5", "shape": "C2-C3-C4-O5 -67°; C3-C4-O5-H16 167°; C2-C3-C6-C7 -175°; C3-C6-C7-C8 -99°", "energy_above_the_lowest_ev": 0.030}